## Reaction energies (computed, gas phase, 298.15 K, from a machine-learned potential, ±3 kJ/mol)

reaction: type | reaction enthalpy (kJ/mol) | ΔG (kJ/mol)
- CSc1nc(C(C)(C)C)co1 + C → CC + CSc1nc(C(C)C)co1: exchange of groups with methane | 22.9 | 16.6
- CSc1nc(C(C)(C)C)co1 + ClCl → CSc1nc(C(C)(C)C)c(Cl)o1 + Cl: chlorination of the aromatic ring | -99.0 | -96.6